**Geometry, computed (gas phase, Å, at the energy minimum)**

32
C10H17NO4
H -0.527 -0.149 -4.315
H -1.972 -1.863 1.801
O 0.455 1.745 0.911
H 0.990 -1.445 1.203
O -2.031 0.136 -2.353
C -1.427 -2.419 -0.864
C 0.521 0.840 -0.204
O 2.079 2.978 -0.062
H -1.435 0.117 0.208
C -0.990 -0.495 -2.361
O 1.112 3.545 1.897
H -1.436 -3.086 -1.729
C -0.433 -0.301 0.075
C -0.489 -1.238 -1.136
H 0.251 1.383 -1.109
C 1.957 4.699 1.924
H 1.779 5.319 1.050
H 1.690 5.229 2.830
H -0.018 -0.391 2.181
N -0.212 -0.591 -3.471
H 0.519 -1.625 -1.327
H -1.721 -3.995 0.572
H -0.645 -2.787 2.484
H -0.036 -3.630 0.243
C 1.292 2.775 0.826
C -0.968 -2.244 1.595
H 3.002 4.402 1.946
H -2.439 -2.024 -0.752
H 1.547 0.482 -0.308
H 0.637 -1.120 -3.477
C -0.032 -1.071 1.331
C -1.021 -3.178 0.393

Structure: COC(=O)OC[C@@H]1CCCC[C@H]1C(N)=O

50
C19H27NO3
C -2.120 -0.600 1.446
C 0.685 1.887 0.211
C 1.808 -0.516 1.331
O 3.450 -3.090 -2.237
H -0.777 -1.719 -0.619
O 4.086 -4.082 -0.310
H 5.833 -5.074 -0.247
C -3.625 2.218 -1.390
H -0.033 2.230 0.970
H -2.667 4.761 -0.413
H 2.299 2.898 1.206
H -3.388 4.016 -2.661
H 5.842 -3.656 -1.331
H -4.320 4.534 0.193
H 1.551 1.113 2.740
H -2.269 -1.605 1.051
N 0.374 0.555 -0.298
H 2.535 -0.773 0.560
C 1.227 -2.232 -1.054
H 1.705 -1.361 -1.496
C 5.271 -4.513 -0.984
C -0.647 -0.391 1.825
H 5.017 -5.141 -1.834
C -3.221 2.637 -0.127
H -3.055 -1.059 -1.039
H 0.005 -2.654 0.642
H -2.703 -0.547 2.369
O 2.210 -3.020 -0.348
C 2.194 0.846 1.898
C 3.262 -3.367 -1.080
H 0.616 2.582 -0.626
H -3.909 0.533 -2.733
H 1.866 -1.294 2.095
H -0.398 -1.123 2.599
H -0.546 0.589 2.296
C -3.986 3.622 -1.842
H 2.806 1.694 0.020
H 3.213 0.804 2.286
C 0.408 -0.524 0.701
C -2.746 1.763 0.830
H -5.040 3.787 -2.057
H -2.432 2.084 1.816
C -3.529 4.096 -0.413
C -2.674 0.408 0.469
H 0.819 -2.847 -1.855
C 0.155 -1.833 -0.062
C -3.105 -0.004 -0.800
C 2.080 1.906 0.809
C -3.590 0.888 -1.764
H -0.536 0.572 -0.742

Structure: COC(=O)OCC[C@@]1(CCc2ccc3c(c2)CC3)CCCCN1